## Deprotonation enthalpy by substituent (computed, isolated molecules, 298.15 K, ±2 kJ/mol)

substituent: molecule; product; deprotonation enthalpy (kJ/mol)
vinyl: C=CC(F)NC(=O)c1ccccc1; C=CC(F)[N-]C(=O)c1ccccc1; 1438.9
aminomethyl: NCC(F)NC(=O)c1ccccc1; NCC(F)[N-]C(=O)c1ccccc1; 1439.8
ethynyl: C#CC(F)NC(=O)c1ccccc1; C#CC(F)[N-]C(=O)c1ccccc1; 1429.5
mercapto: O=C(NC(F)S)c1ccccc1; O=C([N-]C(F)S)c1ccccc1; 1408.2
fluoro: O=C(NC(F)F)c1ccccc1; O=C([N-]C(F)F)c1ccccc1; 1410.0
formyl: O=CC(F)NC(=O)c1ccccc1; O=CC(F)[N-]C(=O)c1ccccc1; 1414.0
methyl: CC(F)NC(=O)c1ccccc1; CC(F)[N-]C(=O)c1ccccc1; 1444.0
cyano: N#CC(F)NC(=O)c1ccccc1; N#CC(F)[N-]C(=O)c1ccccc1; 1386.6
methylsulfonyl: CS(=O)(=O)C(F)NC(=O)c1ccccc1; CS(=O)(=O)C(F)[N-]C(=O)c1ccccc1; 1383.8
acetoxy: CC(=O)OC(F)NC(=O)c1ccccc1; CC(=O)OC(F)[N-]C(=O)c1ccccc1; 1413.9
isopropyl: CC(C)C(F)NC(=O)c1ccccc1; CC(C)C(F)[N-]C(=O)c1ccccc1; 1441.7
trifluoromethyl: O=C(NC(F)C(F)(F)F)c1ccccc1; O=C([N-]C(F)C(F)(F)F)c1ccccc1; 1401.3
benzyl: O=C(NC(F)Cc1ccccc1)c1ccccc1; O=C([N-]C(F)Cc1ccccc1)c1ccccc1; 1435.9
amino: NC(F)NC(=O)c1ccccc1; NC(F)[N-]C(=O)c1ccccc1; 1432.3
methoxycarbonyl: COC(=O)C(F)NC(=O)c1ccccc1; COC(=O)C(F)[N-]C(=O)c1ccccc1; 1429.4
cyclopropyl: O=C(NC(F)C1CC1)c1ccccc1; O=C([N-]C(F)C1CC1)c1ccccc1; 1441.0
hydroxy: O=C(NC(O)F)c1ccccc1; O=C([N-]C(O)F)c1ccccc1; 1417.4
dimethylamino: CN(C)C(F)NC(=O)c1ccccc1; CN(C)C(F)[N-]C(=O)c1ccccc1; 1432.9
carbamoyl: NC(=O)C(F)NC(=O)c1ccccc1; NC(=O)C(F)[N-]C(=O)c1ccccc1; 1403.9
H: O=C(NCF)c1ccccc1; O=C([N-]CF)c1ccccc1; 1446.5

4-nitrophenyl: N#CCC(=O)C(O)c1ccc([N+](=O)[O-])cc1; N#C[CH-]C(=O)C(O)c1ccc([N+](=O)[O-])cc1; 1325.6
carboxy: N#CCC(=O)C(O)C(=O)O; N#C[CH-]C(=O)C(O)C(=O)O; 1333.5
nitro: N#CCC(=O)C(O)[N+](=O)[O-]; N#C[CH-]C(=O)C(O)[N+](=O)[O-]; 1312.8
methoxymethyl: COCC(O)C(=O)CC#N; COCC(O)C(=O)[CH-]C#N; 1375.7
H: N#CCC(=O)CO; N#C[CH-]C(=O)CO; 1371.8
isopropyl: CC(C)C(O)C(=O)CC#N; CC(C)C(O)C(=O)[CH-]C#N; 1371.0

dimethylamino: CN(C)CC(=O)NCCl; CN(C)CC(=O)[N-]CCl; 1471.3
nitro: O=C(C[N+](=O)[O-])NCCl; O=C(C[N+](=O)[O-])[N-]CCl; 1400.5
phenyl: O=C(Cc1ccccc1)NCCl; O=C(Cc1ccccc1)[N-]CCl; 1448.0
acetyl: CC(=O)CC(=O)NCCl; CC(=O)CC(=O)[N-]CCl; 1433.0
hydroxymethyl: O=C(CCO)NCCl; O=C(CCO)[N-]CCl; 1425.3
dimethoxyphosphoryloxy: COP(=O)(OC)OCC(=O)NCCl; COP(=O)(OC)OCC(=O)[N-]CCl; 1420.0
methyl: CCC(=O)NCCl; CCC(=O)[N-]CCl; 1456.8
methylsulfonyl: CS(=O)(=O)CC(=O)NCCl; CS(=O)(=O)CC(=O)[N-]CCl; 1403.6
isopropyl: CC(C)CC(=O)NCCl; CC(C)CC(=O)[N-]CCl; 1452.8
tert-butyl: CC(C)(C)CC(=O)NCCl; CC(C)(C)CC(=O)[N-]CCl; 1450.5
ethyl: CCCC(=O)NCCl; CCCC(=O)[N-]CCl; 1454.7
hydroxy: O=C(CO)NCCl; O=C(CO)[N-]CCl; 1419.7
acetoxy: CC(=O)OCC(=O)NCCl; CC(=O)OCC(=O)[N-]CCl; 1436.1
cyano: N#CCC(=O)NCCl; N#CCC(=O)[N-]CCl; 1409.9
benzyl: O=C(CCc1ccccc1)NCCl; O=C(CCc1ccccc1)[N-]CCl; 1445.3
ethynyl: C#CCC(=O)NCCl; C#CCC(=O)[N-]CCl; 1450.8
bromo: O=C(CBr)NCCl; O=C(CBr)[N-]CCl; 1433.5
methylthio: CSCC(=O)NCCl; CSCC(=O)[N-]CCl; 1451.7
carboxy: O=C(O)CC(=O)NCCl; O=C(O)CC(=O)[N-]CCl; 1377.8
cyclopropyl: O=C(CC1CC1)NCCl; O=C(CC1CC1)[N-]CCl; 1456.5